Computed electron affinities of radicals (isolated molecules, 298.15 K, ±2 kJ/mol)

| radical | anion | electron affinity (kJ/mol) |
| --- | --- | --- |
| [O]CC(CO)CF | [O-]CC(CO)CF | 267.7 |
| c1ccc(C2CC[N]C2)cc1 | c1ccc(C2CC[N-]C2)cc1 | 91.5 |